Computed bond dissociation enthalpies (gas phase, 298.15 K, machine-learned potential, ±0.5 kcal/mol)

COC(=O)C1C(=O)OCC1[SiH3]

bond: radicals formed; bond dissociation enthalpy (kcal/mol)
C-Si: COC(=O)C1[CH]COC1=O + [SiH3]; 84.4
C-C: CO[C]=O + O=C1[CH]C([SiH3])CO1; 84.9
C-O: methyl radical ([CH3]) + [O]C(=O)C1C(=O)OCC1[SiH3]; 90.3
C-H: COC(=O)[C]1C(=O)OCC1[SiH3] + hydrogen atom ([H]); 90.3
Si-H: COC(=O)C1C(=O)OCC1[SiH2] + hydrogen atom ([H]); 92.7
C-H: COC(=O)C1[C]([SiH3])COC1=O + hydrogen atom ([H]); 95.2
C-H: COC(=O)C1C(=O)O[CH]C1[SiH3] + hydrogen atom ([H]); 96.9
C-H: [CH2]OC(=O)C1C(=O)OCC1[SiH3] + hydrogen atom ([H]); 100.2
C-O: methoxy radical (C[O]) + O=[C]C1C(=O)OCC1[SiH3]; 102.4

COC(=O)C1COC(=O)C1CN

C-C: COC(=O)C1[CH]C(=O)OC1 + [CH2]N; 81.6
C-N: [CH2]C1C(=O)OCC1C(=O)OC + amino radical ([NH2]); 88.8
C-O: methyl radical ([CH3]) + NCC1C(=O)OCC1C([O])=O; 89.3
C-H: COC(=O)[C]1COC(=O)C1CN + hydrogen atom ([H]); 92.4
C-C: CO[C]=O + NCC1[CH]COC1=O; 93.2
C-H: COC(=O)C1COC(=O)C1[CH]N + hydrogen atom ([H]); 93.6
C-H: COC(=O)C1COC(=O)[C]1CN + hydrogen atom ([H]); 95.0
C-H: COC(=O)C1[CH]OC(=O)C1CN + hydrogen atom ([H]); 98.3
C-H: [CH2]OC(=O)C1COC(=O)C1CN + hydrogen atom ([H]); 99.8
N-H: COC(=O)C1COC(=O)C1C[NH] + hydrogen atom ([H]); 101.5
C-O: methoxy radical (C[O]) + NCC1C(=O)OCC1[C]=O; 101.5